## Computed bond dissociation enthalpies (isolated molecules, 298.15 K, machine-learned potential, ±1.9 kJ/mol)

### c1cc2ncsc2cn1

| bond | radicals formed | bond dissociation enthalpy (kJ/mol) |
| --- | --- | --- |
| C-H | [c]1cncc2scnc12 + [H] | 481 |
| C-H | [c]1nc2ccncc2s1 + [H] | 463 |
| C-H | [c]1cc2ncsc2cn1 + [H] | 455 |
| C-H | [c]1nccc2ncsc12 + [H] | 447 |

### CC=C=CS

| bond | radicals formed | bond dissociation enthalpy (kJ/mol) |
| --- | --- | --- |
| C-H | [CH2]C=C=CS + [H] | 370 |
| C-H | CC=C=[C]S + [H] | 368 |
| C-H | C[C]=C=CS + [H] | 349 |
| S-H | CC=C=C[S] + [H] | 334 |
| C-C | [CH3] + [CH]=C=CS | 318 |
| C-S | [CH]=C=CC + [SH] | 266 |

### BrC1CCCCC1

| bond | radicals formed | bond dissociation enthalpy (kJ/mol) |
| --- | --- | --- |
| C-H | BrC1CC[CH]CC1 + [H] | 416 |
| C-H | BrC1C[CH]CCC1 + [H] | 415 |
| C-H | Br[C]1CCCCC1 + [H] | 408 |
| C-H | BrC1[CH]CCCC1 + [H] | 403 |
| C-Br | [Br] + [CH]1CCCCC1 | 303 |

### NCOc1ncncn1

| bond | radicals formed | bond dissociation enthalpy (kJ/mol) |
| --- | --- | --- |
| C-O | NC[O] + [c]1ncncn1 | 460 |
| C-H | NCOc1n[c]ncn1 + [H] | 451 |
| N-H | [NH]COc1ncncn1 + [H] | 438 |
| C-H | N[CH]Oc1ncncn1 + [H] | 412 |
| C-N | [NH2] + [CH2]Oc1ncncn1 | 387 |
| C-O | [CH2]N + [O]c1ncncn1 | 379 |